## Computed conformers of N#Cc1ccnc(C[C@@H]2C[C@@H]3CCC[C@H]3N2)c1 (gas phase, atoms numbered as in the SMILES, hydrogens last, ±0.4 kJ/mol)

conformer: shape | relative energy (kJ/mol)
1: N6-C7-C8-C9 -97°; C7-C8-C9-C10 64° | 0.0
2: N6-C7-C8-C9 80°; C7-C8-C9-C10 66° | 0.5
3: N6-C7-C8-C9 79°; C7-C8-C9-C10 63° | 0.5
4: N6-C7-C8-C9 92°; C7-C8-C9-C10 -173° | 1.2
5: N6-C7-C8-C9 -82°; C7-C8-C9-C10 -178°; hydrogen bond N16-H···N6 2.28 Å | 1.5